Computed proton affinities of NCc1ncc(C(N)=O)nn1 (gas phase, 298.15 K, ±2 kJ/mol):

| ion formed | atom | proton affinity (kJ/mol) |
| --- | --- | --- |
| NCc1ncc(C(N)=O)n[nH+]1 | N | 916.2 |
| NC(=O)c1cnc(C[NH3+])nn1 | N | 903.1 |
| NCc1nnc(C(N)=O)c[nH+]1 | N | 890.2 |
| NCc1ncc(C(N)=O)[nH+]n1 | N | 867.9 |
| NCc1ncc(C(N)=[OH+])nn1 | O | 849.8 |